# Enthalpies of isomers (calculated, gas phase, 298.15 K)

## C7H12O3 (±0.5 kcal/mol)

isomer	ΔH relative to the lowest isomer listed (kcal/mol)
CC/C=C(\O)CC(=O)OC	0.0
C=CCOC(=O)CCCO	8.2

## C5H5N (±0.3 kcal/mol)

isomer	ΔH relative to the lowest isomer listed (kcal/mol)
pyridine, c1ccncc1	0.0
[C-]#[N+]CCC#C	63.5

## C5H8O3S (±0.4 kcal/mol)

isomer	ΔH relative to the lowest isomer listed (kcal/mol)
CS(=O)(=O)C/C=C/C=O	0.0
CS(=O)(=O)/C=C/CC=O	5.2
C=CC(=O)OC[S@@](C)=O	5.9

## C6H7ClF2O2 (±0.5 kcal/mol)

isomer	ΔH relative to the lowest isomer listed (kcal/mol)
O=C(/C=C(\O)CCl)CC(F)F	0.0
O=C(/C=C/CCl)OCC(F)F	6.9
C=C[C@@H](OC(=O)CCl)C(F)F	11.8

## C4H6ClNO2 (±0.18 kcal/mol)

isomer	ΔH relative to the lowest isomer listed (kcal/mol)
O=C(O)C[N@@]1C[C@@H]1Cl	0.0
O=C(O)C[N@@]1C[C@H]1Cl	0.5

## C17H25NO (±0.3 kcal/mol)

isomer	ΔH relative to the lowest isomer listed (kcal/mol)
c1ccc(O[C@@H]2CCC[C@H]3CCCC[C@@H]3CN2)cc1	0.0
c1ccc(O[C@@H]2CCC[C@H]3CCCC[C@H]3CN2)cc1	4.6
c1ccc(O[C@@H]2CCC[C@@H]3CCCC[C@H]3CN2)cc1	6.0
c1ccc(O[C@@H]2CCC[C@@H]3CCCC[C@@H]3CN2)cc1	8.6

## C13H17N2P (±0.7 kcal/mol)

isomer	ΔH relative to the lowest isomer listed (kcal/mol)
Cc1ccc(N)c2nc(P(C)C)cc(C)c12	0.0
CC(C)c1ncnc2c(P(C)C)cccc12	2.6

## C14H27FSSi (±0.3 kcal/mol)

isomer	ΔH relative to the lowest isomer listed (kcal/mol)
C[Si](C)(C)[C@@H]1C[C@@H]2CCCCSC[C@H]2C[C@@H]1F	0.0
C[Si](C)(C)[C@@H]1C[C@@H]2CCCCSC[C@H]2C[C@H]1F	1.2
C[Si](C)(C)[C@@H]1C[C@H]2CCCCSC[C@@H]2C[C@@H]1F	3.3
C[Si](C)(C)[C@@H]1C[C@@H]2CCCCSC[C@@H]2C[C@@H]1F	4.1